Reaction enthalpies from bond strengths, computed (isolated molecules, 298.15 K, bond dissociation enthalpies in kJ/mol, ±2 kJ/mol):

CC(=O)c1ccccc1C(F)(F)F + N (ammonia) -> NC(F)(F)F + CC(=O)c1ccccc1 (acetophenone): ΔH -23.0 kJ/mol
  broken: C-C in CC(=O)c1ccccc1C(F)(F)F 432.4, N-H in N (ammonia) 448.6
  formed: C-N in NC(F)(F)F 436.3, C-H in CC(=O)c1ccccc1 (acetophenone) 467.7

CC(=O)c1ccccc1C(N)=O + O (water) -> NC(=O)O + CC(=O)c1ccccc1 (acetophenone): ΔH -29.6 kJ/mol
  broken: C-C in CC(=O)c1ccccc1C(N)=O 398.8, O-H in O (water) 496.4
  formed: C-O in NC(=O)O 457.1, C-H in CC(=O)c1ccccc1 (acetophenone) 467.7